## Binding of pairs of molecules (computed, isolated molecules, best geometry found, against the relaxed molecules far apart, machine-learned potential, ±0.004 eV)

{"pair": "C=C[SiH3] with formaldehyde (C=O)", "interaction_energy_ev": -0.092}
{"pair": "tetrahydrofuran (C1CCOC1) with butane (CCCC)", "interaction_energy_ev": -0.140}
{"pair": "CN(CN)N=O with fluoroform (FC(F)F)", "interaction_energy_ev": -0.229}
{"pair": "acetone (CC(C)=O) with benzonitrile (N#Cc1ccccc1)", "interaction_energy_ev": -0.286}